Bond lengths and angles (calculated, isolated molecules, atoms numbered as in the SMILES, hydrogens last):

**O=[N+]([O-])/C=C/c1cccc(CF)c1**

bond: length (Å)
- O1=N2: 1.223
- N2-O3: 1.226
- N2-C4: 1.452
- C4=C5: 1.333
- C5-C6: 1.461
- C6:C7: 1.395
- C7:C8: 1.391
- C8:C9: 1.386
- C9:C10: 1.397
- C10-C11: 1.502
- C11-F12: 1.381
- C10:C13: 1.384
- C13:C6: 1.402

angle: value (degrees)
- O1-N2-O3: 125.0
- O1-N2-C4: 119.4
- O3-N2-C4: 115.6
- N2-C4-C5: 120.0
- C4-C5-C6: 125.8
- C5-C6-C7: 118.3
- C5-C6-C13: 122.6
- C7-C6-C13: 119.2
- C6-C7-C8: 120.5
- C7-C8-C9: 119.9
- C8-C9-C10: 120.2
- C9-C10-C11: 119.0
- C9-C10-C13: 119.8
- C11-C10-C13: 121.2

**O=[N+]([O-])/C=C/c1cccc([SiH3])c1**

bond: length (Å)
- O1=N2: 1.226
- N2-O3: 1.222
- N2-C4: 1.452
- C4=C5: 1.333
- C5-C6: 1.461
- C6:C7: 1.400
- C7:C8: 1.385
- C8:C9: 1.393
- C9:C10: 1.398
- C10-Si11: 1.867
- C10:C12: 1.398
- C12:C6: 1.397

angle: value (degrees)
- O1-N2-O3: 125.0
- O1-N2-C4: 115.6
- O3-N2-C4: 119.4
- N2-C4-C5: 120.1
- C4-C5-C6: 125.8
- C5-C6-C7: 123.0
- C5-C6-C12: 118.2
- C7-C6-C12: 118.8
- C6-C7-C8: 120.2
- C7-C8-C9: 120.2
- C8-C9-C10: 120.9
- C9-C10-Si11: 121.1
- C9-C10-C12: 117.9
- Si11-C10-C12: 120.9

**O=[N+]([O-])c1ccc(-c2cccc(/C=C/O)c2)cc1**

bond: length (Å)
- O1=N2: 1.222
- N2-O3: 1.222
- N2-C4: 1.467
- C4:C5: 1.386
- C5:C6: 1.387
- C6:C7: 1.399
- C7-C8: 1.478
- C8:C9: 1.395
- C9:C10: 1.390
- C10:C11: 1.387
- C11:C12: 1.400
- C12-C13: 1.465
- C13=C14: 1.337
- C14-O15: 1.357
- C12:C16: 1.396
- C7:C17: 1.399
- C17:C18: 1.387
- C18:C4: 1.386
- C16:C8: 1.396

angle: value (degrees)
- O1-N2-O3: 124.7
- O1-N2-C4: 117.6
- O3-N2-C4: 117.7
- N2-C4-C5: 119.0
- N2-C4-C18: 118.9
- C5-C4-C18: 122.1
- C4-C5-C6: 118.5
- C5-C6-C7: 121.0
- C6-C7-C8: 120.6
- C6-C7-C17: 118.7
- C8-C7-C17: 120.6
- C7-C8-C9: 120.8
- C7-C8-C16: 120.3
- C9-C8-C16: 118.9

**O=[N+]([O-])c1ccc(-c2cccc(/C=C\[SiH3])c2)cc1**

bond: length (Å)
- O1=N2: 1.222
- N2-O3: 1.223
- N2-C4: 1.467
- C4:C5: 1.386
- C5:C6: 1.386
- C6:C7: 1.399
- C7-C8: 1.478
- C8:C9: 1.397
- C9:C10: 1.390
- C10:C11: 1.388
- C11:C12: 1.398
- C12-C13: 1.470
- C13=C14: 1.345
- C14-Si15: 1.861
- C12:C16: 1.395
- C7:C17: 1.399
- C17:C18: 1.387
- C18:C4: 1.386
- C16:C8: 1.396

angle: value (degrees)
- O1-N2-O3: 124.8
- O1-N2-C4: 117.6
- O3-N2-C4: 117.6
- N2-C4-C5: 118.9
- N2-C4-C18: 118.9
- C5-C4-C18: 122.2
- C4-C5-C6: 118.5
- C5-C6-C7: 121.0
- C6-C7-C8: 120.7
- C6-C7-C17: 118.7
- C8-C7-C17: 120.5
- C7-C8-C9: 120.9
- C7-C8-C16: 120.3
- C9-C8-C16: 118.8

**O=[N+]([O-])c1ccc(/C=C/c2ccccc2)cc1**

bond: length (Å)
- O1=N2: 1.223
- N2-O3: 1.223
- N2-C4: 1.465
- C4:C5: 1.389
- C5:C6: 1.384
- C6:C7: 1.402
- C7-C8: 1.463
- C8=C9: 1.343
- C9-C10: 1.463
- C10:C11: 1.401
- C11:C12: 1.386
- C12:C13: 1.393
- C13:C14: 1.389
- C14:C15: 1.390
- C7:C16: 1.400
- C16:C17: 1.387
- C17:C4: 1.385
- C15:C10: 1.398

angle: value (degrees)
- O1-N2-O3: 124.7
- O1-N2-C4: 117.6
- O3-N2-C4: 117.6
- N2-C4-C5: 119.0
- N2-C4-C17: 119.0
- C5-C4-C17: 122.0
- C4-C5-C6: 118.8
- C5-C6-C7: 121.0
- C6-C7-C8: 123.0
- C6-C7-C16: 118.3
- C8-C7-C16: 118.6
- C7-C8-C9: 125.7
- C8-C9-C10: 126.1
- C9-C10-C11: 123.0